## Reaction enthalpies from bond strengths, calculated (gas phase, 298.15 K, bond dissociation enthalpies in kcal/mol, machine-learned potential, ±0.5 kcal/mol)

C=CCCC(=C=O)COC + F -> C=CCF + COCC(C)=C=O: ΔH 12.8 kcal/mol
  broken: C-C in C=CCCC(=C=O)COC 64.8, F-H in F 136.3
  formed: C-F in C=CCF 97.3, C-H in COCC(C)=C=O 91.0

O=S(=O)(O)OCCF + O -> O=S(=O)(O)OC(O)CF + [H][H]: ΔH 12.6 kcal/mol
  broken: C-H in O=S(=O)(O)OCCF 100.9, O-H in O 118.6
  formed: C-O in O=S(=O)(O)OC(O)CF 102.8, H-H in [H][H] 104.1